Torsional profiles, computed (isolated molecules, the rest relaxed at each angle, atoms numbered as in the SMILES, hydrogens last, ±0.1 kcal/mol):

NC(=O)[C@@H]1CCO1

{"n1_c2_c4_c5_angle_degrees": 0, "relative_energy_kcal_per_mol": 8.0}
{"n1_c2_c4_c5_angle_degrees": 30, "relative_energy_kcal_per_mol": 6.2}
{"n1_c2_c4_c5_angle_degrees": 60, "relative_energy_kcal_per_mol": 2.5}
{"n1_c2_c4_c5_angle_degrees": 90, "relative_energy_kcal_per_mol": 0.2}
{"n1_c2_c4_c5_angle_degrees": 120, "relative_energy_kcal_per_mol": 0.2}
{"n1_c2_c4_c5_angle_degrees": 150, "relative_energy_kcal_per_mol": 1.8}
{"n1_c2_c4_c5_angle_degrees": 180, "relative_energy_kcal_per_mol": 3.8}
{"n1_c2_c4_c5_angle_degrees": 210, "relative_energy_kcal_per_mol": 4.6}
{"n1_c2_c4_c5_angle_degrees": 240, "relative_energy_kcal_per_mol": 5.1}
{"n1_c2_c4_c5_angle_degrees": 270, "relative_energy_kcal_per_mol": 5.7}
{"n1_c2_c4_c5_angle_degrees": 300, "relative_energy_kcal_per_mol": 7.0}
{"n1_c2_c4_c5_angle_degrees": 330, "relative_energy_kcal_per_mol": 7.6}

NC(=O)[C@@H]1COC1=O

{"n1_c2_c4_c5_angle_degrees": 0, "relative_energy_kcal_per_mol": 6.2}
{"n1_c2_c4_c5_angle_degrees": 30, "relative_energy_kcal_per_mol": 4.7}
{"n1_c2_c4_c5_angle_degrees": 60, "relative_energy_kcal_per_mol": 3.7}
{"n1_c2_c4_c5_angle_degrees": 90, "relative_energy_kcal_per_mol": 2.0}
{"n1_c2_c4_c5_angle_degrees": 120, "relative_energy_kcal_per_mol": 0.5}
{"n1_c2_c4_c5_angle_degrees": 150, "relative_energy_kcal_per_mol": 0.0}
{"n1_c2_c4_c5_angle_degrees": 180, "relative_energy_kcal_per_mol": 1.2}
{"n1_c2_c4_c5_angle_degrees": 210, "relative_energy_kcal_per_mol": 2.6}
{"n1_c2_c4_c5_angle_degrees": 240, "relative_energy_kcal_per_mol": 4.1}
{"n1_c2_c4_c5_angle_degrees": 270, "relative_energy_kcal_per_mol": 5.6}
{"n1_c2_c4_c5_angle_degrees": 300, "relative_energy_kcal_per_mol": 6.8}
{"n1_c2_c4_c5_angle_degrees": 330, "relative_energy_kcal_per_mol": 6.8}

N/C=C/CBr

{"c2_c3_c4_br5_angle_degrees": 0, "relative_energy_kcal_per_mol": 2.4}
{"c2_c3_c4_br5_angle_degrees": 30, "relative_energy_kcal_per_mol": 2.7}
{"c2_c3_c4_br5_angle_degrees": 60, "relative_energy_kcal_per_mol": 2.5}
{"c2_c3_c4_br5_angle_degrees": 90, "relative_energy_kcal_per_mol": 0.5}
{"c2_c3_c4_br5_angle_degrees": 120, "relative_energy_kcal_per_mol": 0.1}
{"c2_c3_c4_br5_angle_degrees": 150, "relative_energy_kcal_per_mol": 2.3}
{"c2_c3_c4_br5_angle_degrees": 180, "relative_energy_kcal_per_mol": 4.7}
{"c2_c3_c4_br5_angle_degrees": 210, "relative_energy_kcal_per_mol": 2.3}
{"c2_c3_c4_br5_angle_degrees": 240, "relative_energy_kcal_per_mol": 0.1}
{"c2_c3_c4_br5_angle_degrees": 270, "relative_energy_kcal_per_mol": 0.5}
{"c2_c3_c4_br5_angle_degrees": 300, "relative_energy_kcal_per_mol": 2.5}
{"c2_c3_c4_br5_angle_degrees": 330, "relative_energy_kcal_per_mol": 2.7}

N#Cc1ccc(/C=C/N)cc1

{"c5_c6_c7_c8_angle_degrees": 0, "relative_energy_kcal_per_mol": 0.0}
{"c5_c6_c7_c8_angle_degrees": 30, "relative_energy_kcal_per_mol": 0.2}
{"c5_c6_c7_c8_angle_degrees": 60, "relative_energy_kcal_per_mol": 2.4}
{"c5_c6_c7_c8_angle_degrees": 90, "relative_energy_kcal_per_mol": 4.3}
{"c5_c6_c7_c8_angle_degrees": 120, "relative_energy_kcal_per_mol": 2.3}
{"c5_c6_c7_c8_angle_degrees": 150, "relative_energy_kcal_per_mol": 0.2}
{"c5_c6_c7_c8_angle_degrees": 180, "relative_energy_kcal_per_mol": 0.0}
{"c5_c6_c7_c8_angle_degrees": 210, "relative_energy_kcal_per_mol": 0.2}
{"c5_c6_c7_c8_angle_degrees": 240, "relative_energy_kcal_per_mol": 2.3}
{"c5_c6_c7_c8_angle_degrees": 270, "relative_energy_kcal_per_mol": 4.3}
{"c5_c6_c7_c8_angle_degrees": 300, "relative_energy_kcal_per_mol": 2.4}
{"c5_c6_c7_c8_angle_degrees": 330, "relative_energy_kcal_per_mol": 0.2}

CC(=S)CO

{"c1_c2_c4_o5_angle_degrees": 0, "relative_energy_kcal_per_mol": 4.3}
{"c1_c2_c4_o5_angle_degrees": 30, "relative_energy_kcal_per_mol": 3.8}
{"c1_c2_c4_o5_angle_degrees": 60, "relative_energy_kcal_per_mol": 3.8}
{"c1_c2_c4_o5_angle_degrees": 90, "relative_energy_kcal_per_mol": 4.3}
{"c1_c2_c4_o5_angle_degrees": 120, "relative_energy_kcal_per_mol": 3.9}
{"c1_c2_c4_o5_angle_degrees": 150, "relative_energy_kcal_per_mol": 1.3}
{"c1_c2_c4_o5_angle_degrees": 180, "relative_energy_kcal_per_mol": 0.0}
{"c1_c2_c4_o5_angle_degrees": 210, "relative_energy_kcal_per_mol": 1.3}
{"c1_c2_c4_o5_angle_degrees": 240, "relative_energy_kcal_per_mol": 3.9}
{"c1_c2_c4_o5_angle_degrees": 270, "relative_energy_kcal_per_mol": 4.3}
{"c1_c2_c4_o5_angle_degrees": 300, "relative_energy_kcal_per_mol": 3.8}
{"c1_c2_c4_o5_angle_degrees": 330, "relative_energy_kcal_per_mol": 3.8}